**Computed vibrations (isolated molecules, harmonic)**

CC(=O)O[C@H](CCc1ccccc1)N(C)C, C13H19NO2:

Vibrational wavenumbers, cm⁻¹: 22, 32, 41, 47, 62, 81, 90, 127, 143, 195, 222, 235, 251, 292, 333, 351, 378, 410, 412, 468, 506, 525, 578, 589, 611, 629, 651, 709, 753, 772, 814, 854, 863, 920, 941, 951, 985, 989, 1003, 1012, 1020, 1030, 1051, 1071, 1075, 1079, 1107, 1121, 1156, 1170, 1179, 1192, 1199, 1231, 1236, 1283, 1285, 1328, 1343, 1359, 1360, 1378, 1392, 1412, 1436, 1443, 1476, 1480, 1485, 1488, 1489, 1492, 1498, 1512, 1513, 1529, 1533, 1632, 1654, 1786, 2983, 2995, 3044, 3055, 3064, 3079, 3089, 3093, 3103, 3112, 3124, 3134, 3139, 3167, 3174, 3180, 3186, 3194, 3206
Zero-point energy: 8.212 eV
Entropy at 298.15 K (vibrations below 60 cm^-1 counted as 60): 553.0 J/(mol K)
Rotational constants (GHz): 0.748, 0.354, 0.299

CC(=O)O[C@H](CCl)C(N)=O, C5H8ClNO3:

Vibrational wavenumbers, cm⁻¹: 48, 56, 63, 92, 99, 151, 209, 265, 330, 340, 358, 476, 532, 541, 600, 628, 654, 713, 766, 848, 937, 951, 1025, 1043, 1074, 1097, 1130, 1213, 1267, 1299, 1327, 1362, 1411, 1426, 1476, 1481, 1488, 1617, 1778, 1812, 3066, 3086, 3118, 3142, 3185, 3188, 3607, 3747
Zero-point energy: 3.727 eV
Entropy at 298.15 K (vibrations below 60 cm^-1 counted as 60): 445.6 J/(mol K)
Rotational constants (GHz): 1.422, 0.844, 0.686

CC(=O)O[C@H](CCl)CC#N, C6H8ClNO2:

Vibrational wavenumbers, cm⁻¹: 42, 58, 63, 90, 127, 151, 178, 260, 287, 357, 377, 408, 478, 602, 646, 671, 782, 833, 892, 920, 959, 1007, 1034, 1075, 1086, 1142, 1186, 1262, 1271, 1291, 1345, 1383, 1401, 1415, 1476, 1480, 1487, 1499, 1805, 2301, 3068, 3085, 3097, 3105, 3138, 3144, 3168, 3186
Zero-point energy: 3.727 eV
Entropy at 298.15 K (vibrations below 60 cm^-1 counted as 60): 444.5 J/(mol K)
Rotational constants (GHz): 1.570, 0.703, 0.573

CC(=O)O[C@H](CCl)CC(C)C, C8H15ClO2:

Vibrational wavenumbers, cm⁻¹: 31, 46, 50, 79, 83, 98, 184, 185, 218, 237, 257, 306, 309, 397, 411, 450, 495, 585, 626, 653, 728, 822, 851, 896, 932, 953, 958, 982, 989, 1025, 1070, 1074, 1092, 1151, 1191, 1204, 1231, 1276, 1284, 1299, 1328, 1363, 1381, 1389, 1409, 1415, 1418, 1427, 1480, 1481, 1486, 1487, 1496, 1502, 1512, 1519, 1794, 3021, 3025, 3027, 3045, 3066, 3069, 3091, 3097, 3099, 3104, 3111, 3113, 3141, 3168, 3182
Zero-point energy: 6.073 eV
Entropy at 298.15 K (vibrations below 60 cm^-1 counted as 60): 489.3 J/(mol K)
Rotational constants (GHz): 0.947, 0.678, 0.474

CC(=O)O[C@H](CCl)CC(N)=O, C6H10ClNO3:

Vibrational wavenumbers, cm⁻¹: 41, 46, 55, 78, 99, 103, 179, 210, 218, 305, 389, 421, 432, 439, 471, 575, 617, 626, 660, 745, 779, 842, 902, 925, 966, 1018, 1051, 1076, 1082, 1097, 1151, 1196, 1255, 1285, 1300, 1318, 1386, 1395, 1405, 1430, 1480, 1480, 1487, 1489, 1639, 1768, 1780, 3068, 3081, 3088, 3096, 3141, 3144, 3158, 3185, 3566, 3713
Zero-point energy: 4.521 eV
Entropy at 298.15 K (vibrations below 60 cm^-1 counted as 60): 470.3 J/(mol K)
Rotational constants (GHz): 0.930, 0.759, 0.466

CC(=O)O[C@H](CCl)C[C@H]1CO1, C7H11ClO3:

Vibrational wavenumbers, cm⁻¹: 42, 51, 52, 77, 91, 102, 174, 186, 219, 310, 326, 414, 448, 507, 585, 624, 655, 725, 794, 846, 873, 910, 946, 970, 992, 1024, 1071, 1074, 1091, 1107, 1163, 1168, 1186, 1221, 1270, 1278, 1290, 1300, 1328, 1390, 1400, 1416, 1462, 1472, 1480, 1487, 1488, 1537, 1801, 3053, 3066, 3069, 3100, 3110, 3113, 3142, 3150, 3172, 3183, 3208
Zero-point energy: 4.822 eV
Entropy at 298.15 K (vibrations below 60 cm^-1 counted as 60): 469.0 J/(mol K)
Rotational constants (GHz): 1.010, 0.674, 0.469